A relaxed molecule, computed positions (Å). Atoms in the order of the SMILES, hydrogens last

30
C13H15ClO
C 1.447 -3.051 -0.415
C 2.206 -2.030 -0.023
C 2.016 -0.616 -0.472
C 1.786 0.332 0.701
Cl 3.267 0.482 1.685
O 0.882 -0.547 -1.323
C 0.801 0.593 -2.067
C -0.378 1.157 -2.324
C -1.672 0.650 -1.740
C -1.673 0.651 -0.228
C -1.800 -0.535 0.491
C -1.779 -0.532 1.883
C -1.625 0.664 2.575
C -1.498 1.855 1.866
C -1.524 1.846 0.477
H 0.635 -2.907 -1.112
H 1.633 -4.047 -0.043
H 3.018 -2.182 0.677
H 2.906 -0.281 -1.019
H 1.539 1.327 0.339
H 0.988 -0.030 1.343
H 1.741 0.975 -2.455
H -0.386 2.014 -2.983
H -1.867 -0.364 -2.091
H -2.492 1.272 -2.101
H -1.899 -1.470 -0.044
H -1.873 -1.464 2.423
H -1.602 0.668 3.656
H -1.382 2.790 2.396
H -1.418 2.775 -0.069

Bonds of each atom but hydrogen, with their lengths:
C1: C2 1.331, H16 1.080, H17 1.079
C2: C1 1.331, C3 1.496, H18 1.083
C3: C2 1.496, C4 1.526, O6 1.419, H19 1.097
C4: C3 1.526, Cl5 1.784, H20 1.087, H21 1.086
Cl5: C4 1.784
O6: C3 1.419, C7 1.364
C7: O6 1.364, C8 1.332, H22 1.086
C8: C7 1.332, C9 1.507, H23 1.081
C9: C8 1.507, C10 1.512, H24 1.091, H25 1.091
C10: C9 1.512, C11 1.393, C15 1.395
C11: C10 1.393, C12 1.392, H26 1.082
C12: C11 1.392, C13 1.390, H27 1.081
C13: C12 1.390, C14 1.392, H28 1.081
C14: C13 1.392, C15 1.389, H29 1.081
C15: C10 1.395, C14 1.389, H30 1.083

Double bonds: C1=C2, C7=C8
Aromatic bonds: C10:C11, C10:C15, C11:C12, C12:C13, C13:C14, C14:C15

C3 [C@H]: H19, C4, O6 anticlockwise seen from C2
C7=C8 Z: O6 and C9 on the same side

SMILES: C=C[C@H](CCl)O/C=C\Cc1ccccc1